# Computed bond lengths and angles (gas phase, atoms numbered as in the SMILES, hydrogens last)

## C#C[C@H]1CCC[C@H](c2ccccc2)N1

{"bond": "C1#C2", "length_angstrom": 1.205}
{"bond": "C2-C3", "length_angstrom": 1.470}
{"bond": "C3-C4", "length_angstrom": 1.535}
{"bond": "C4-C5", "length_angstrom": 1.523}
{"bond": "C5-C6", "length_angstrom": 1.526}
{"bond": "C6-C7", "length_angstrom": 1.527}
{"bond": "C7-C8", "length_angstrom": 1.513}
{"bond": "C8:C9", "length_angstrom": 1.392}
{"bond": "C9:C10", "length_angstrom": 1.394}
{"bond": "C10:C11", "length_angstrom": 1.387}
{"bond": "C11:C12", "length_angstrom": 1.393}
{"bond": "C12:C13", "length_angstrom": 1.387}
{"bond": "C7-N14", "length_angstrom": 1.469}
{"bond": "N14-C3", "length_angstrom": 1.466}
{"bond": "C13:C8", "length_angstrom": 1.398}
{"bond": "C1-H15", "length_angstrom": 1.062}
{"bond": "C3-H16", "length_angstrom": 1.091}
{"bond": "C4-H17", "length_angstrom": 1.090}
{"bond": "C4-H18", "length_angstrom": 1.093}
{"bond": "C5-H19", "length_angstrom": 1.093}
{"bond": "C5-H20", "length_angstrom": 1.090}
{"bond": "C6-H21", "length_angstrom": 1.095}
{"bond": "C6-H22", "length_angstrom": 1.091}
{"bond": "C7-H23", "length_angstrom": 1.096}
{"bond": "C9-H24", "length_angstrom": 1.080}
{"bond": "C10-H25", "length_angstrom": 1.081}
{"bond": "C11-H26", "length_angstrom": 1.081}
{"bond": "C12-H27", "length_angstrom": 1.081}
{"bond": "C13-H28", "length_angstrom": 1.081}
{"bond": "N14-H29", "length_angstrom": 1.015}

{"angle": "C1-C2-C3", "value_degrees": 178.2}
{"angle": "C2-C3-C4", "value_degrees": 110.6}
{"angle": "C2-C3-N14", "value_degrees": 109.6}
{"angle": "C4-C3-N14", "value_degrees": 113.0}
{"angle": "C3-C4-C5", "value_degrees": 110.5}
{"angle": "C4-C5-C6", "value_degrees": 110.6}
{"angle": "C5-C6-C7", "value_degrees": 110.5}
{"angle": "C6-C7-C8", "value_degrees": 114.7}
{"angle": "C6-C7-N14", "value_degrees": 112.6}
{"angle": "C8-C7-N14", "value_degrees": 108.2}
{"angle": "C7-C8-C9", "value_degrees": 122.9}
{"angle": "C7-C8-C13", "value_degrees": 118.5}
{"angle": "C9-C8-C13", "value_degrees": 118.6}
{"angle": "C8-C9-C10", "value_degrees": 120.7}

## C#C[C@H]1CCC[C@@H](c2ccccc2)N1

{"bond": "C1#C2", "length_angstrom": 1.205}
{"bond": "C2-C3", "length_angstrom": 1.463}
{"bond": "C3-C4", "length_angstrom": 1.528}
{"bond": "C4-C5", "length_angstrom": 1.524}
{"bond": "C5-C6", "length_angstrom": 1.524}
{"bond": "C6-C7", "length_angstrom": 1.528}
{"bond": "C7-C8", "length_angstrom": 1.506}
{"bond": "C8:C9", "length_angstrom": 1.393}
{"bond": "C9:C10", "length_angstrom": 1.392}
{"bond": "C10:C11", "length_angstrom": 1.389}
{"bond": "C11:C12", "length_angstrom": 1.392}
{"bond": "C12:C13", "length_angstrom": 1.389}
{"bond": "C7-N14", "length_angstrom": 1.462}
{"bond": "N14-C3", "length_angstrom": 1.463}
{"bond": "C13:C8", "length_angstrom": 1.396}
{"bond": "C1-H15", "length_angstrom": 1.062}
{"bond": "C3-H16", "length_angstrom": 1.103}
{"bond": "C4-H17", "length_angstrom": 1.091}
{"bond": "C4-H18", "length_angstrom": 1.090}
{"bond": "C5-H19", "length_angstrom": 1.094}
{"bond": "C5-H20", "length_angstrom": 1.090}
{"bond": "C6-H21", "length_angstrom": 1.092}
{"bond": "C6-H22", "length_angstrom": 1.091}
{"bond": "C7-H23", "length_angstrom": 1.103}
{"bond": "C9-H24", "length_angstrom": 1.083}
{"bond": "C10-H25", "length_angstrom": 1.081}
{"bond": "C11-H26", "length_angstrom": 1.081}
{"bond": "C12-H27", "length_angstrom": 1.081}
{"bond": "C13-H28", "length_angstrom": 1.081}
{"bond": "N14-H29", "length_angstrom": 1.013}

{"angle": "C1-C2-C3", "value_degrees": 179.8}
{"angle": "C2-C3-C4", "value_degrees": 111.8}
{"angle": "C2-C3-N14", "value_degrees": 109.7}
{"angle": "C4-C3-N14", "value_degrees": 108.9}
{"angle": "C3-C4-C5", "value_degrees": 109.9}
{"angle": "C4-C5-C6", "value_degrees": 110.8}
{"angle": "C5-C6-C7", "value_degrees": 110.8}
{"angle": "C6-C7-C8", "value_degrees": 111.7}
{"angle": "C6-C7-N14", "value_degrees": 108.3}
{"angle": "C8-C7-N14", "value_degrees": 110.1}
{"angle": "C7-C8-C9", "value_degrees": 120.4}
{"angle": "C7-C8-C13", "value_degrees": 120.6}
{"angle": "C9-C8-C13", "value_degrees": 119.0}
{"angle": "C8-C9-C10", "value_degrees": 120.7}

## CS(=O)(=O)NC(=O)NN

{"bond": "C1-S2", "length_angstrom": 1.760}
{"bond": "S2=O3", "length_angstrom": 1.422}
{"bond": "S2=O4", "length_angstrom": 1.428}
{"bond": "S2-N5", "length_angstrom": 1.643}
{"bond": "N5-C6", "length_angstrom": 1.407}
{"bond": "C6=O7", "length_angstrom": 1.211}
{"bond": "C6-N8", "length_angstrom": 1.360}
{"bond": "N8-N9", "length_angstrom": 1.407}
{"bond": "C1-H10", "length_angstrom": 1.087}
{"bond": "C1-H11", "length_angstrom": 1.087}
{"bond": "C1-H12", "length_angstrom": 1.086}
{"bond": "N5-H13", "length_angstrom": 1.009}
{"bond": "N8-H14", "length_angstrom": 1.008}
{"bond": "N9-H15", "length_angstrom": 1.014}
{"bond": "N9-H16", "length_angstrom": 1.012}

{"angle": "C1-S2-O3", "value_degrees": 108.9}
{"angle": "C1-S2-O4", "value_degrees": 107.5}
{"angle": "C1-S2-N5", "value_degrees": 104.7}
{"angle": "O3-S2-O4", "value_degrees": 121.6}
{"angle": "O3-S2-N5", "value_degrees": 105.3}
{"angle": "O4-S2-N5", "value_degrees": 107.7}
{"angle": "S2-N5-C6", "value_degrees": 129.4}
{"angle": "N5-C6-O7", "value_degrees": 119.9}
{"angle": "N5-C6-N8", "value_degrees": 115.5}
{"angle": "O7-C6-N8", "value_degrees": 124.6}
{"angle": "C6-N8-N9", "value_degrees": 118.5}

## CSCC(=O)C(=O)Cc1ccc([N+](=O)[O-])cc1

{"bond": "C1-S2", "length_angstrom": 1.801}
{"bond": "S2-C3", "length_angstrom": 1.814}
{"bond": "C3-C4", "length_angstrom": 1.495}
{"bond": "C4=O5", "length_angstrom": 1.212}
{"bond": "C4-C6", "length_angstrom": 1.538}
{"bond": "C6=O7", "length_angstrom": 1.208}
{"bond": "C6-C8", "length_angstrom": 1.512}
{"bond": "C8-C9", "length_angstrom": 1.509}
{"bond": "C9:C10", "length_angstrom": 1.396}
{"bond": "C10:C11", "length_angstrom": 1.386}
{"bond": "C11:C12", "length_angstrom": 1.387}
{"bond": "C12-N13", "length_angstrom": 1.468}
{"bond": "N13=O14", "length_angstrom": 1.222}
{"bond": "N13-O15", "length_angstrom": 1.223}
{"bond": "C12:C16", "length_angstrom": 1.385}
{"bond": "C16:C17", "length_angstrom": 1.389}
{"bond": "C17:C9", "length_angstrom": 1.394}
{"bond": "C1-H18", "length_angstrom": 1.088}
{"bond": "C1-H19", "length_angstrom": 1.087}
{"bond": "C1-H20", "length_angstrom": 1.088}
{"bond": "C3-H21", "length_angstrom": 1.087}
{"bond": "C3-H22", "length_angstrom": 1.087}
{"bond": "C8-H23", "length_angstrom": 1.087}
{"bond": "C8-H24", "length_angstrom": 1.088}
{"bond": "C10-H25", "length_angstrom": 1.082}
{"bond": "C11-H26", "length_angstrom": 1.078}
{"bond": "C16-H27", "length_angstrom": 1.079}
{"bond": "C17-H28", "length_angstrom": 1.081}

{"angle": "C1-S2-C3", "value_degrees": 99.3}
{"angle": "S2-C3-C4", "value_degrees": 104.2}
{"angle": "C3-C4-O5", "value_degrees": 124.4}
{"angle": "C3-C4-C6", "value_degrees": 116.0}
{"angle": "O5-C4-C6", "value_degrees": 119.6}
{"angle": "C4-C6-O7", "value_degrees": 119.9}
{"angle": "C4-C6-C8", "value_degrees": 116.0}
{"angle": "O7-C6-C8", "value_degrees": 124.1}
{"angle": "C6-C8-C9", "value_degrees": 108.6}
{"angle": "C8-C9-C10", "value_degrees": 119.6}
{"angle": "C8-C9-C17", "value_degrees": 120.9}
{"angle": "C10-C9-C17", "value_degrees": 119.4}
{"angle": "C9-C10-C11", "value_degrees": 120.8}
{"angle": "C10-C11-C12", "value_degrees": 118.4}

## NC(=O)[C@H]1CNCC[C@]1(N)C(=O)Nc1ccc2c(c1)CCCCN2

{"bond": "N1-C2", "length_angstrom": 1.355}
{"bond": "C2=O3", "length_angstrom": 1.224}
{"bond": "C2-C4", "length_angstrom": 1.514}
{"bond": "C4-C5", "length_angstrom": 1.522}
{"bond": "C5-N6", "length_angstrom": 1.458}
{"bond": "N6-C7", "length_angstrom": 1.455}
{"bond": "C7-C8", "length_angstrom": 1.522}
{"bond": "C8-C9", "length_angstrom": 1.535}
{"bond": "C9-N10", "length_angstrom": 1.463}
{"bond": "C9-C11", "length_angstrom": 1.544}
{"bond": "C11=O12", "length_angstrom": 1.227}
{"bond": "C11-N13", "length_angstrom": 1.346}
{"bond": "N13-C14", "length_angstrom": 1.406}
{"bond": "C14:C15", "length_angstrom": 1.392}
{"bond": "C15:C16", "length_angstrom": 1.390}
{"bond": "C16:C17", "length_angstrom": 1.393}
{"bond": "C17:C18", "length_angstrom": 1.404}
{"bond": "C18:C19", "length_angstrom": 1.390}
{"bond": "C18-C20", "length_angstrom": 1.504}
{"bond": "C20-C21", "length_angstrom": 1.530}
{"bond": "C21-C22", "length_angstrom": 1.522}
{"bond": "C22-C23", "length_angstrom": 1.519}
{"bond": "C23-N24", "length_angstrom": 1.467}
{"bond": "C9-C4", "length_angstrom": 1.550}
{"bond": "C19:C14", "length_angstrom": 1.395}
{"bond": "N24-C17", "length_angstrom": 1.411}
{"bond": "N1-H25", "length_angstrom": 1.007}
{"bond": "N1-H26", "length_angstrom": 1.005}
{"bond": "C4-H27", "length_angstrom": 1.089}
{"bond": "C5-H28", "length_angstrom": 1.089}
{"bond": "C5-H29", "length_angstrom": 1.097}
{"bond": "N6-H30", "length_angstrom": 1.010}
{"bond": "C7-H31", "length_angstrom": 1.089}
{"bond": "C7-H32", "length_angstrom": 1.102}
{"bond": "C8-H33", "length_angstrom": 1.090}
{"bond": "C8-H34", "length_angstrom": 1.092}
{"bond": "N10-H35", "length_angstrom": 1.010}
{"bond": "N10-H36", "length_angstrom": 1.016}
{"bond": "N13-H37", "length_angstrom": 1.013}
{"bond": "C15-H38", "length_angstrom": 1.077}
{"bond": "C16-H39", "length_angstrom": 1.083}
{"bond": "C19-H40", "length_angstrom": 1.084}
{"bond": "C20-H41", "length_angstrom": 1.094}
{"bond": "C20-H42", "length_angstrom": 1.090}
{"bond": "C21-H43", "length_angstrom": 1.093}
{"bond": "C21-H44", "length_angstrom": 1.091}
{"bond": "C22-H45", "length_angstrom": 1.092}
{"bond": "C22-H46", "length_angstrom": 1.092}
{"bond": "C23-H47", "length_angstrom": 1.090}
{"bond": "C23-H48", "length_angstrom": 1.098}
{"bond": "N24-H49", "length_angstrom": 1.009}

{"angle": "N1-C2-O3", "value_degrees": 122.9}
{"angle": "N1-C2-C4", "value_degrees": 115.0}
{"angle": "O3-C2-C4", "value_degrees": 122.0}
{"angle": "C2-C4-C5", "value_degrees": 111.5}
{"angle": "C2-C4-C9", "value_degrees": 109.5}
{"angle": "C5-C4-C9", "value_degrees": 110.3}
{"angle": "C4-C5-N6", "value_degrees": 108.5}
{"angle": "C5-N6-C7", "value_degrees": 111.5}
{"angle": "N6-C7-C8", "value_degrees": 109.4}
{"angle": "C7-C8-C9", "value_degrees": 112.0}
{"angle": "C8-C9-N10", "value_degrees": 109.8}
{"angle": "C8-C9-C11", "value_degrees": 106.9}
{"angle": "C8-C9-C4", "value_degrees": 108.1}
{"angle": "N10-C9-C11", "value_degrees": 110.3}

## C=C[C@H](N)Cc1ccc(N)cc1

{"bond": "C1=C2", "length_angstrom": 1.332}
{"bond": "C2-C3", "length_angstrom": 1.497}
{"bond": "C3-N4", "length_angstrom": 1.462}
{"bond": "C3-C5", "length_angstrom": 1.534}
{"bond": "C5-C6", "length_angstrom": 1.504}
{"bond": "C6:C7", "length_angstrom": 1.394}
{"bond": "C7:C8", "length_angstrom": 1.390}
{"bond": "C8:C9", "length_angstrom": 1.394}
{"bond": "C9-N10", "length_angstrom": 1.399}
{"bond": "C9:C11", "length_angstrom": 1.396}
{"bond": "C11:C12", "length_angstrom": 1.387}
{"bond": "C12:C6", "length_angstrom": 1.396}
{"bond": "C1-H13", "length_angstrom": 1.080}
{"bond": "C1-H14", "length_angstrom": 1.083}
{"bond": "C2-H15", "length_angstrom": 1.085}
{"bond": "C3-H16", "length_angstrom": 1.099}
{"bond": "N4-H17", "length_angstrom": 1.013}
{"bond": "N4-H18", "length_angstrom": 1.012}
{"bond": "C5-H19", "length_angstrom": 1.091}
{"bond": "C5-H20", "length_angstrom": 1.092}
{"bond": "C7-H21", "length_angstrom": 1.083}
{"bond": "C8-H22", "length_angstrom": 1.083}
{"bond": "N10-H23", "length_angstrom": 1.006}
{"bond": "N10-H24", "length_angstrom": 1.006}
{"bond": "C11-H25", "length_angstrom": 1.083}
{"bond": "C12-H26", "length_angstrom": 1.083}

{"angle": "C1-C2-C3", "value_degrees": 124.0}
{"angle": "C2-C3-N4", "value_degrees": 108.7}
{"angle": "C2-C3-C5", "value_degrees": 110.6}
{"angle": "N4-C3-C5", "value_degrees": 108.7}
{"angle": "C3-C5-C6", "value_degrees": 112.2}
{"angle": "C5-C6-C7", "value_degrees": 121.7}
{"angle": "C5-C6-C12", "value_degrees": 120.6}
{"angle": "C7-C6-C12", "value_degrees": 117.6}
{"angle": "C6-C7-C8", "value_degrees": 121.4}
{"angle": "C7-C8-C9", "value_degrees": 120.5}
{"angle": "C8-C9-N10", "value_degrees": 120.8}
{"angle": "C8-C9-C11", "value_degrees": 118.5}
{"angle": "N10-C9-C11", "value_degrees": 120.6}
{"angle": "C9-C11-C12", "value_degrees": 120.4}